Computed conformers of C[P@H]B(O)O (gas phase, atoms numbered as in the SMILES, hydrogens last, ±0.004 eV)

conformer: shape | energy above the lowest (eV)
- 1: C1-P2-B3-O4 31°; P2-B3-O4-H10 176°; P2-B3-O5-H11 4° | 0.000
- 2: C1-P2-B3-O4 27°; P2-B3-O4-H10 -6°; P2-B3-O5-H11 -177° | 0.029
- 3: C1-P2-B3-O4 33°; P2-B3-O4-H10 175°; P2-B3-O5-H11 -176° | 0.141

11
C[P@H]B(O)O conformer 1, 0.000 eV
C 0.251 -0.429 1.716
P -0.622 -1.028 0.201
B 0.068 0.197 -1.119
O 1.327 0.680 -0.954
O -0.607 0.542 -2.256
H -0.139 -0.951 2.586
H 0.165 0.643 1.864
H 1.305 -0.680 1.610
H -1.862 -0.368 0.365
H 1.599 1.225 -1.697
H -1.486 0.169 -2.316

11
C[P@H]B(O)O conformer 2, 0.029 eV
C -0.990 1.352 -0.267
P -0.595 -0.246 -1.121
B 0.581 -1.061 0.176
O 0.539 -0.792 1.515
O 1.449 -2.010 -0.261
H -0.119 1.866 0.136
H -1.695 1.153 0.541
H -1.494 2.016 -0.967
H 0.441 0.205 -1.964
H -0.073 -0.094 1.750
H 1.956 -2.390 0.461

11
C[P@H]B(O)O conformer 3, 0.141 eV
C 1.397 -1.056 0.529
P 1.077 0.748 0.273
B -0.797 0.717 -0.160
O -1.570 -0.236 0.441
O -1.282 1.692 -0.982
H 2.463 -1.215 0.672
H 0.883 -1.361 1.438
H 1.046 -1.676 -0.292
H 1.525 0.885 -1.057
H -2.510 -0.177 0.259
H -2.231 1.678 -1.120